Conformers, calculated (gas phase, atoms numbered as in the SMILES, hydrogens last, ±0.4 kJ/mol)

**CN(C)c1ccnc(CO)n1**

conformer: shape | relative energy (kJ/mol)
- 1: C1-N2-C4-C5 170°; N7-C8-C9-O10 0°; C8-C9-O10-H22 0°; hydrogen bond O10-H···N7 1.99 Å | 0.0
- 2: C1-N2-C4-C5 -172°; N7-C8-C9-O10 177°; C8-C9-O10-H22 3°; hydrogen bond O10-H···N11 1.99 Å | 2.4
- 3: C1-N2-C4-C5 -12°; N7-C8-C9-O10 105°; C8-C9-O10-H22 -180° | 25.4

**NC(=O)[C@@H]1[C@@H](C(=O)OC(F)(F)F)[C@@](F)(/C=N/O)[C@]1(S)Cl**

- 1: H21-N1-C2-O3 10°; N1-C2-C4-C5 175°; C4-C5-C6-O7 -16°; C5-C6-O8-C9 -177°; C6-O8-C9-F10 -64° | 0.0
- 2: H21-N1-C2-O3 10°; N1-C2-C4-C5 175°; C4-C5-C6-O7 -15°; C5-C6-O8-C9 -177°; C6-O8-C9-F10 59° | 0.7
- 3: H21-N1-C2-O3 11°; N1-C2-C4-C5 173°; C4-C5-C6-O7 165°; C5-C6-O8-C9 178°; C6-O8-C9-F10 -179° | 2.8
- 4: H21-N1-C2-O3 11°; N1-C2-C4-C5 172°; C4-C5-C6-O7 169°; C5-C6-O8-C9 177°; C6-O8-C9-F10 -60° | 3.7

**NC(=O)[C@@H]1[C@@H](C(=O)OC(F)(F)F)[C@](F)(/C=N/O)[C@@]1(S)Cl**

- 1: H21-N1-C2-O3 169°; N1-C2-C4-C5 -51°; C4-C5-C6-O7 -28°; C5-C6-O8-C9 179°; C6-O8-C9-F10 61°; hydrogen bond N1-H···O7 2.17 Å | 0.0
- 2: H21-N1-C2-O3 175°; N1-C2-C4-C5 -166°; C4-C5-C6-O7 -6°; C5-C6-O8-C9 -178°; C6-O8-C9-F10 61° | 4.5
- 3: H21-N1-C2-O3 7°; N1-C2-C4-C5 -43°; C4-C5-C6-O7 140°; C5-C6-O8-C9 -178°; C6-O8-C9-F10 61° | 11.6

**NC(=O)[C@@H]1[C@@H](C(=O)OC(F)(F)F)[C@](F)(/C=N\O)[C@@]1(S)Cl**

- 1: H21-N1-C2-O3 171°; N1-C2-C4-C5 -52°; C4-C5-C6-O7 -32°; C5-C6-O8-C9 178°; C6-O8-C9-F10 -62°; hydrogen bond N1-H···O7 2.14 Å | 0.0
- 2: H21-N1-C2-O3 171°; N1-C2-C4-C5 177°; C4-C5-C6-O7 -5°; C5-C6-O8-C9 -177°; C6-O8-C9-F10 60° | 3.2
- 3: H21-N1-C2-O3 8°; N1-C2-C4-C5 174°; C4-C5-C6-O7 169°; C5-C6-O8-C9 -180°; C6-O8-C9-F10 179° | 8.3
- 4: H21-N1-C2-O3 175°; N1-C2-C4-C5 -165°; C4-C5-C6-O7 36°; C5-C6-O8-C9 -177°; C6-O8-C9-F10 61° | 10.7

**CN(/C=C/C#N)C[N+](=O)[O-]**

- 1: C1-N2-C3-C4 -159°; C1-N2-C7-N8 83°; N2-C7-N8-O9 -16° | 0.0
- 2: C1-N2-C3-C4 -5°; C1-N2-C7-N8 -74°; N2-C7-N8-O9 79° | 2.4

**CN(/C=C\C#N)C[N+](=O)[O-]**

- 1: C1-N2-C3-C4 -10°; C1-N2-C7-N8 -75°; N2-C7-N8-O9 171° | 0.0
- 2: C1-N2-C3-C4 -162°; C1-N2-C7-N8 76°; N2-C7-N8-O9 -172° | 1.4
- 3: C1-N2-C3-C4 7°; C1-N2-C7-N8 79°; N2-C7-N8-O9 109° | 6.7